Reaction enthalpies from bond strengths (calculated, gas phase, 298.15 K, bond dissociation enthalpies in kJ/mol, from a machine-learned potential, ±2 kJ/mol)

CC(=O)CC(C)(C)[N+](=O)[O-] + Br (hydrogen bromide) -> CBr (bromomethane) + CC(C)(CC=O)[N+](=O)[O-]; broken C-C in CC(=O)CC(C)(C)[N+](=O)[O-] 359, Br-H in Br (hydrogen bromide) 365; formed C-Br in CBr (bromomethane) 294, C-H in CC(C)(CC=O)[N+](=O)[O-] 376; ΔH 724 - 670 = 54 kJ/mol

O=CC=O (glyoxal) + Br (hydrogen bromide) -> O=CC(=O)Br + [H][H] (hydrogen); broken C-H in O=CC=O (glyoxal) 367, Br-H in Br (hydrogen bromide) 365; formed C-Br in O=CC(=O)Br 270, H-H in [H][H] (hydrogen) 435; ΔH 732 - 705 = 27 kJ/mol

CC(=S)OCc1ccc(C#N)cc1 + Br (hydrogen bromide) -> CC(=S)OCBr + N#Cc1ccccc1 (benzonitrile); broken C-C in CC(=S)OCc1ccc(C#N)cc1 425, Br-H in Br (hydrogen bromide) 365; formed C-Br in CC(=S)OCBr 282, C-H in N#Cc1ccccc1 (benzonitrile) 473; ΔH 790 - 755 = 35 kJ/mol